Dissociation curves of c1ccncc1 and ClCl, N···Cl, calculated (isolated molecules, molecules kept rigid in the shapes that they have in contact, zero with the same shapes far apart, machine-learned potential, ±0.1 kcal/mol):

distance (Å),energy (kcal/mol)
2.11,-2.3
2.31,-5.8
2.51,-6.5
2.71,-6.1
2.91,-5.3
3.21,-3.9
3.51,-2.8
4.01,-1.5
4.51,-0.9
5.51,-0.3
6.51,-0.1
8.51,0.0